**Geometry (computed, gas phase, Å, at the energy minimum)**

F[C@@]12CCC[C@H]1CC[C@H](Oc1ccncn1)C2, C13H17FN2O

Rotational constants (GHz): 1.542, 0.214, 0.206

34
F[C@@]12CCC[C@H]1CC[C@H](Oc1ccncn1)C2 C13H17FN2O
F 1.96 0.14 1.31
C 1.26 1.22 0.73
C 1.85 2.48 1.31
C 3.18 2.66 0.55
C 3.12 1.70 -0.66
C 1.66 1.27 -0.74
C 1.30 -0.01 -1.46
C -0.19 -0.29 -1.29
C -0.58 -0.34 0.18
O -2.02 -0.46 0.32
C -2.56 -1.68 0.19
C -3.95 -1.77 0.34
C -4.49 -3.03 0.22
N -3.75 -4.12 -0.02
C -2.45 -3.90 -0.14
N -1.80 -2.73 -0.05
C -0.21 0.94 0.92
H 1.17 3.31 1.12
H 1.97 2.39 2.39
H 3.30 3.70 0.22
H 4.03 2.43 1.19
H 3.47 2.16 -1.58
H 3.75 0.82 -0.47
H 1.08 2.09 -1.17
H 1.55 0.05 -2.51
H 1.88 -0.84 -1.04
H -0.78 0.50 -1.77
H -0.46 -1.24 -1.76
H -0.12 -1.20 0.66
H -4.55 -0.89 0.53
H -5.56 -3.18 0.31
H -1.83 -4.77 -0.33
H -0.79 1.77 0.51
H -0.45 0.84 1.98

COCNC(=O)CO, C4H9NO3

Rotational constants (GHz): 4.608, 1.054, 0.989

17
COCNC(=O)CO C4H9NO3
C -1.10 -1.52 -1.47
O -1.69 -0.23 -1.58
C -1.61 0.50 -0.39
N -0.27 0.95 -0.08
C 0.52 0.32 0.82
O 0.17 -0.62 1.50
C 1.93 0.87 0.95
O 2.64 0.14 1.90
H -0.02 -1.45 -1.29
H -1.55 -2.08 -0.65
H -1.27 -2.03 -2.41
H -1.96 -0.08 0.46
H -2.25 1.37 -0.54
H 0.13 1.66 -0.66
H 1.88 1.92 1.23
H 2.43 0.81 -0.03
H 2.02 -0.52 2.23